# Conformers (computed, gas phase, atoms numbered as in the SMILES, hydrogens last, machine-learned potential, ±0.1 kcal/mol)

## O=C(OB(O)c1ncccn1)O[C@@H]1OCCN[C@H]2NCCC[C@@H]21

conformer: shape | relative energy (kcal/mol)
- 1: O1-C2-O3-B4 44°; C2-O3-B4-O5 -149°; O3-B4-O5-H24 -179°; O3-B4-C6-N7 -172°; O1-C2-O12-C13 -5°; N17 on C18 equatorial; C13 on C23 equatorial | 0.00
- 2: O1-C2-O3-B4 143°; C2-O3-B4-O5 -9°; O3-B4-O5-H24 -176°; O3-B4-C6-N7 -5°; O1-C2-O12-C13 -7°; N17 on C18 equatorial; C13 on C23 equatorial; hydrogen bond O5-H···N11 2.16 Å | 0.91
- 3: O1-C2-O3-B4 -1°; C2-O3-B4-O5 0°; O3-B4-O5-H24 0°; O3-B4-C6-N7 -18°; O1-C2-O12-C13 -7°; hydrogen bond O5-H···O1 1.87 Å | 6.57
- 4: O1-C2-O3-B4 151°; C2-O3-B4-O5 -3°; O3-B4-O5-H24 6°; O3-B4-C6-N7 154°; O1-C2-O12-C13 -4°; N17 on C18 equatorial; C13 on C23 equatorial | 6.88
- 5: O1-C2-O3-B4 -99°; C2-O3-B4-O5 20°; O3-B4-O5-H24 176°; O3-B4-C6-N7 -177°; O1-C2-O12-C13 -174°; hydrogen bond O5-H···N7 2.25 Å | 8.62

## O/N=C/c1nsc(F)c1Cl

- 1: H11-O1-N2-C3 -180°; N2-C3-C4-N5 180° | 0.00
- 2: H11-O1-N2-C3 -180°; N2-C3-C4-N5 0° | 1.55

## O/N=C\c1nsc(F)c1Cl

- 1: H11-O1-N2-C3 0°; N2-C3-C4-N5 0°; hydrogen bond O1-H···N5 1.79 Å | 0.00
- 2: H11-O1-N2-C3 179°; N2-C3-C4-N5 126° | 1.80
- 3: H11-O1-N2-C3 180°; N2-C3-C4-N5 1° | 2.17

## COCc1ccc([N+](=O)[O-])s1

- 1: C1-O2-C3-C4 -68°; O2-C3-C4-C5 132°; C6-C7-N8-O9 2° | 0.00
- 2: C1-O2-C3-C4 180°; O2-C3-C4-C5 0°; C6-C7-N8-O9 -1° | 0.98